# Calculated conformers of FC(F)[C@H]1CO[C@H]2COC[C@H]2N(CN2CCCN(C(F)F)C2)C1 (isolated molecules, atoms numbered as in the SMILES, hydrogens last, from a machine-learned potential, ±0.4 kJ/mol)

conformer: shape, ΔE (kJ/mol)
1: F1-C2-C4-C5 -62°; C11-N12-C13-N14 -160°; N12-C13-N14-C15 72°; C17-N18-C19-F20 64°; C13 on N14 equatorial; C19 on N18 axial, 0.00
2: F1-C2-C4-C5 -66°; C11-N12-C13-N14 -59°; N12-C13-N14-C15 168°; C17-N18-C19-F20 -76°; C13 on N14 equatorial; C19 on N18 axial, 1.74
3: F1-C2-C4-C5 59°; C11-N12-C13-N14 -61°; N12-C13-N14-C15 171°; C17-N18-C19-F20 -74°; C13 on N14 equatorial; C19 on N18 axial, 2.07
4: F1-C2-C4-C5 178°; C11-N12-C13-N14 54°; N12-C13-N14-C15 70°; C17-N18-C19-F20 -73°; C13 on N14 equatorial; C19 on N18 axial, 5.16
5: F1-C2-C4-C5 63°; C11-N12-C13-N14 172°; N12-C13-N14-C15 -68°; C17-N18-C19-F20 74°; C13 on N14 equatorial; C19 on N18 axial, 9.93